**Bond lengths and angles, calculated (gas phase, atoms numbered as in the SMILES, hydrogens last)**

CP(C)CC=C=C[SiH3]

bond	length (Å)
C1-P2	1.837
P2-C3	1.835
P2-C4	1.853
C4-C5	1.502
C5=C6	1.309
C6=C7	1.310
C7-Si8	1.856

angle	value (degrees)
C1-P2-C3	99.2
C1-P2-C4	98.2
C3-P2-C4	98.7
P2-C4-C5	111.3
C4-C5-C6	123.8
C5-C6-C7	178.2
C6-C7-Si8	121.3

COC[SiH2][Si](C)(C)C

bond	length (Å)
C1-O2	1.410
O2-C3	1.422
C3-Si4	1.893
Si4-Si5	2.336
Si5-C6	1.874
Si5-C7	1.870
Si5-C8	1.874

angle	value (degrees)
C1-O2-C3	111.7
O2-C3-Si4	107.6
C3-Si4-Si5	108.5
Si4-Si5-C6	108.0
Si4-Si5-C7	109.4
Si4-Si5-C8	110.4
C6-Si5-C7	109.6
C6-Si5-C8	109.6
C7-Si5-C8	109.9

O=C1N[C@H](Cl)[C@@H]1c1ccc(F)cc1

bond	length (Å)
O1=C2	1.198
C2-N3	1.375
N3-C4	1.435
C4-Cl5	1.781
C4-C6	1.565
C6-C7	1.494
C7:C8	1.395
C8:C9	1.388
C9:C10	1.384
C10-F11	1.342
C10:C12	1.381
C12:C13	1.391
C6-C2	1.543
C13:C7	1.393

angle	value (degrees)
O1-C2-N3	132.6
O1-C2-C6	136.1
N3-C2-C6	91.2
C2-N3-C4	96.0
N3-C4-Cl5	114.4
N3-C4-C6	88.1
Cl5-C4-C6	115.7
C4-C6-C7	119.3
C4-C6-C2	84.5
C7-C6-C2	118.7
C6-C7-C8	119.5
C6-C7-C13	121.4
C8-C7-C13	119.1
C7-C8-C9	121.0